Computed bond lengths and angles (isolated molecules, atoms numbered as in the SMILES, hydrogens last):

**NS(=O)(=O)[C@H]1CCNC[C@H]1C(=O)Nc1ccccc1/C=N\O**

| bond | length (Å) |
| --- | --- |
| N1-S2 | 1.636 |
| S2=O3 | 1.431 |
| S2=O4 | 1.430 |
| S2-C5 | 1.788 |
| C5-C6 | 1.528 |
| C6-C7 | 1.521 |
| C7-N8 | 1.458 |
| N8-C9 | 1.456 |
| C9-C10 | 1.531 |
| C10-C11 | 1.529 |
| C11=O12 | 1.225 |
| C11-N13 | 1.355 |
| N13-C14 | 1.407 |
| C14:C15 | 1.395 |
| C15:C16 | 1.387 |
| C16:C17 | 1.390 |
| C17:C18 | 1.386 |
| C18:C19 | 1.395 |
| C19-C20 | 1.478 |
| C20=N21 | 1.279 |
| N21-O22 | 1.402 |
| C10-C5 | 1.542 |
| C19:C14 | 1.402 |
| N1-H23 | 1.010 |
| N1-H24 | 1.017 |
| C5-H25 | 1.093 |
| C6-H26 | 1.090 |
| C6-H27 | 1.090 |
| C7-H28 | 1.089 |
| C7-H29 | 1.100 |
| N8-H30 | 1.010 |
| C9-H31 | 1.090 |
| C9-H32 | 1.100 |
| C10-H33 | 1.089 |
| N13-H34 | 1.018 |
| C15-H35 | 1.077 |
| C16-H36 | 1.081 |
| C17-H37 | 1.080 |
| C18-H38 | 1.082 |
| C20-H39 | 1.083 |
| O22-H40 | 0.960 |

| angle | value (degrees) |
| --- | --- |
| N1-S2-O3 | 111.5 |
| N1-S2-O4 | 106.7 |
| N1-S2-C5 | 101.6 |
| O3-S2-O4 | 120.0 |
| O3-S2-C5 | 107.1 |
| O4-S2-C5 | 108.4 |
| S2-C5-C6 | 108.5 |
| S2-C5-C10 | 113.3 |
| C6-C5-C10 | 113.2 |
| C5-C6-C7 | 109.7 |
| C6-C7-N8 | 108.8 |
| C7-N8-C9 | 111.3 |
| N8-C9-C10 | 110.4 |
| C9-C10-C11 | 114.4 |

**NS(=O)(=O)[C@H]1CCNC[C@@H]1C(=O)Nc1ccccc1/C=N\O**

| bond | length (Å) |
| --- | --- |
| N1-S2 | 1.632 |
| S2=O3 | 1.432 |
| S2=O4 | 1.427 |
| S2-C5 | 1.807 |
| C5-C6 | 1.526 |
| C6-C7 | 1.522 |
| C7-N8 | 1.457 |
| N8-C9 | 1.454 |
| C9-C10 | 1.531 |
| C10-C11 | 1.515 |
| C11=O12 | 1.223 |
| C11-N13 | 1.359 |
| N13-C14 | 1.414 |
| C14:C15 | 1.392 |
| C15:C16 | 1.387 |
| C16:C17 | 1.392 |
| C17:C18 | 1.387 |
| C18:C19 | 1.397 |
| C19-C20 | 1.475 |
| C20=N21 | 1.281 |
| N21-O22 | 1.399 |
| C10-C5 | 1.530 |
| C19:C14 | 1.401 |
| N1-H23 | 1.015 |
| N1-H24 | 1.010 |
| C5-H25 | 1.093 |
| C6-H26 | 1.088 |
| C6-H27 | 1.091 |
| C7-H28 | 1.101 |
| C7-H29 | 1.089 |
| N8-H30 | 1.010 |
| C9-H31 | 1.090 |
| C9-H32 | 1.100 |
| C10-H33 | 1.091 |
| N13-H34 | 1.006 |
| C15-H35 | 1.078 |
| C16-H36 | 1.081 |
| C17-H37 | 1.080 |
| C18-H38 | 1.079 |
| C20-H39 | 1.086 |
| O22-H40 | 0.960 |

| angle | value (degrees) |
| --- | --- |
| N1-S2-O3 | 107.0 |
| N1-S2-O4 | 106.1 |
| N1-S2-C5 | 107.1 |
| O3-S2-O4 | 121.2 |
| O3-S2-C5 | 106.5 |
| O4-S2-C5 | 108.3 |
| S2-C5-C6 | 111.1 |
| S2-C5-C10 | 111.4 |
| C6-C5-C10 | 109.9 |
| C5-C6-C7 | 109.1 |
| C6-C7-N8 | 109.6 |
| C7-N8-C9 | 111.7 |
| N8-C9-C10 | 108.5 |
| C9-C10-C11 | 110.5 |

**NS(=O)(=O)[C@H]1CCNC[C@H]1NO**

| bond | length (Å) |
| --- | --- |
| N1-S2 | 1.640 |
| S2=O3 | 1.436 |
| S2=O4 | 1.429 |
| S2-C5 | 1.784 |
| C5-C6 | 1.527 |
| C6-C7 | 1.527 |
| C7-N8 | 1.458 |
| N8-C9 | 1.453 |
| C9-C10 | 1.536 |
| C10-N11 | 1.460 |
| N11-O12 | 1.437 |
| C10-C5 | 1.535 |
| N1-H13 | 1.012 |
| N1-H14 | 1.010 |
| C5-H15 | 1.093 |
| C6-H16 | 1.090 |
| C6-H17 | 1.091 |
| C7-H18 | 1.089 |
| C7-H19 | 1.094 |
| N8-H20 | 1.013 |
| C9-H21 | 1.092 |
| C9-H22 | 1.092 |
| C10-H23 | 1.095 |
| N11-H24 | 1.014 |
| O12-H25 | 0.965 |

| angle | value (degrees) |
| --- | --- |
| N1-S2-O3 | 111.5 |
| N1-S2-O4 | 106.1 |
| N1-S2-C5 | 102.1 |
| O3-S2-O4 | 118.9 |
| O3-S2-C5 | 108.7 |
| O4-S2-C5 | 108.2 |
| S2-C5-C6 | 108.7 |
| S2-C5-C10 | 116.2 |
| C6-C5-C10 | 112.0 |
| C5-C6-C7 | 109.3 |
| C6-C7-N8 | 113.5 |
| C7-N8-C9 | 111.2 |
| N8-C9-C10 | 115.1 |
| C9-C10-N11 | 107.8 |

**NS(=O)(=O)[C@H]1CCNCC[C@@H]2CNCC[C@H]21**

| bond | length (Å) |
| --- | --- |
| N1-S2 | 1.655 |
| S2=O3 | 1.432 |
| S2=O4 | 1.432 |
| S2-C5 | 1.778 |
| C5-C6 | 1.531 |
| C6-C7 | 1.531 |
| C7-N8 | 1.457 |
| N8-C9 | 1.462 |
| C9-C10 | 1.535 |
| C10-C11 | 1.533 |
| C11-C12 | 1.527 |
| C12-N13 | 1.455 |
| N13-C14 | 1.457 |
| C14-C15 | 1.519 |
| C15-C16 | 1.530 |
| C16-C5 | 1.536 |
| C16-C11 | 1.539 |
| N1-H17 | 1.011 |
| N1-H18 | 1.011 |
| C5-H19 | 1.092 |
| C6-H20 | 1.089 |
| C6-H21 | 1.089 |
| C7-H22 | 1.098 |
| C7-H23 | 1.090 |
| N8-H24 | 1.008 |
| C9-H25 | 1.090 |
| C9-H26 | 1.099 |
| C10-H27 | 1.094 |
| C10-H28 | 1.093 |
| C11-H29 | 1.094 |
| C12-H30 | 1.091 |
| C12-H31 | 1.103 |
| N13-H32 | 1.011 |
| C14-H33 | 1.089 |
| C14-H34 | 1.101 |
| C15-H35 | 1.089 |
| C15-H36 | 1.093 |
| C16-H37 | 1.096 |

| angle | value (degrees) |
| --- | --- |
| N1-S2-O3 | 105.5 |
| N1-S2-O4 | 109.4 |
| N1-S2-C5 | 101.2 |
| O3-S2-O4 | 120.5 |
| O3-S2-C5 | 111.2 |
| O4-S2-C5 | 107.4 |
| S2-C5-C6 | 111.7 |
| S2-C5-C16 | 111.4 |
| C6-C5-C16 | 115.2 |
| C5-C6-C7 | 111.8 |
| C6-C7-N8 | 112.5 |
| C7-N8-C9 | 116.5 |
| N8-C9-C10 | 115.1 |
| C9-C10-C11 | 117.1 |

**NS(=O)(=O)[C@H]1CCNCC[C@@H]2CNCC[C@@H]21**

| bond | length (Å) |
| --- | --- |
| N1-S2 | 1.655 |
| S2=O3 | 1.431 |
| S2=O4 | 1.431 |
| S2-C5 | 1.787 |
| C5-C6 | 1.534 |
| C6-C7 | 1.521 |
| C7-N8 | 1.455 |
| N8-C9 | 1.463 |
| C9-C10 | 1.526 |
| C10-C11 | 1.534 |
| C11-C12 | 1.541 |
| C12-N13 | 1.455 |
| N13-C14 | 1.459 |
| C14-C15 | 1.526 |
| C15-C16 | 1.532 |
| C16-C5 | 1.549 |
| C16-C11 | 1.546 |
| N1-H17 | 1.010 |
| N1-H18 | 1.010 |
| C5-H19 | 1.091 |
| C6-H20 | 1.087 |
| C6-H21 | 1.088 |
| C7-H22 | 1.099 |
| C7-H23 | 1.091 |
| N8-H24 | 1.008 |
| C9-H25 | 1.098 |
| C9-H26 | 1.091 |
| C10-H27 | 1.091 |
| C10-H28 | 1.095 |
| C11-H29 | 1.094 |
| C12-H30 | 1.091 |
| C12-H31 | 1.094 |
| N13-H32 | 1.013 |
| C14-H33 | 1.090 |
| C14-H34 | 1.094 |
| C15-H35 | 1.094 |
| C15-H36 | 1.088 |
| C16-H37 | 1.097 |

| angle | value (degrees) |
| --- | --- |
| N1-S2-O3 | 107.5 |
| N1-S2-O4 | 107.1 |
| N1-S2-C5 | 102.3 |
| O3-S2-O4 | 120.5 |
| O3-S2-C5 | 109.4 |
| O4-S2-C5 | 108.5 |
| S2-C5-C6 | 108.5 |
| S2-C5-C16 | 108.0 |
| C6-C5-C16 | 116.6 |
| C5-C6-C7 | 111.1 |
| C6-C7-N8 | 111.4 |
| C7-N8-C9 | 114.6 |
| N8-C9-C10 | 113.8 |
| C9-C10-C11 | 118.1 |

**NS(=O)(=O)[C@H]1CCNCN1**

| bond | length (Å) |
| --- | --- |
| N1-S2 | 1.632 |
| S2=O3 | 1.428 |
| S2=O4 | 1.426 |
| S2-C5 | 1.788 |
| C5-C6 | 1.525 |
| C6-C7 | 1.531 |
| C7-N8 | 1.459 |
| N8-C9 | 1.449 |
| C9-N10 | 1.466 |
| N10-C5 | 1.455 |
| N1-H11 | 1.011 |
| N1-H12 | 1.010 |
| C5-H13 | 1.094 |
| C6-H14 | 1.092 |
| C6-H15 | 1.090 |
| C7-H16 | 1.088 |
| C7-H17 | 1.093 |
| N8-H18 | 1.013 |
| C9-H19 | 1.092 |
| C9-H20 | 1.087 |
| N10-H21 | 1.016 |

| angle | value (degrees) |
| --- | --- |
| N1-S2-O3 | 106.9 |
| N1-S2-O4 | 106.9 |
| N1-S2-C5 | 106.1 |
| O3-S2-O4 | 121.8 |
| O3-S2-C5 | 106.0 |
| O4-S2-C5 | 108.1 |
| S2-C5-C6 | 110.9 |
| S2-C5-N10 | 107.6 |
| C6-C5-N10 | 113.6 |
| C5-C6-C7 | 108.0 |
| C6-C7-N8 | 113.3 |
| C7-N8-C9 | 111.5 |
| N8-C9-N10 | 116.0 |
| C9-N10-C5 | 110.1 |